# Reaction energies, computed (gas phase, 298.15 K, ±2 to 5 kJ/mol)

reaction: heat of reaction (kJ/mol)
- NNc1ccc(B(O)O)cc1 + ClCl (chlorine) ⇌ NNc1ccc(B(O)O)cc1Cl + Cl (hydrogen chloride): -127.3
- NNc1ccc(B(O)O)cc1 + O[N+](=O)[O-] (nitric acid) ⇌ NNc1ccc(B(O)O)cc1[N+](=O)[O-] + O (water): -137.2
- NNc1ccc(B(O)O)cc1 + O[N+](=O)[O-] (nitric acid) ⇌ NNc1ccc(B(O)O)c([N+](=O)[O-])c1 + O (water): -120.7
- NNc1ccc(B(O)O)cc1 + ClCl (chlorine) ⇌ NNc1ccc(B(O)O)c(Cl)c1 + Cl (hydrogen chloride): -134.6
- NNc1ccc(CO)cc1F + ClCl (chlorine) ⇌ NNc1c(F)cc(CO)cc1Cl + Cl (hydrogen chloride): -113.6
- NNc1ccc(CO)cc1F + ClCl (chlorine) ⇌ NNc1cc(Cl)c(CO)cc1F + Cl (hydrogen chloride): -123.4
- NNc1ccc(CO)cc1F + O[N+](=O)[O-] (nitric acid) ⇌ NNc1c(F)cc(CO)cc1[N+](=O)[O-] + O (water): -111.2
- NNc1ccc(CO)cc1F + O[N+](=O)[O-] (nitric acid) ⇌ NNc1ccc(CO)c([N+](=O)[O-])c1F + O (water): -96.1
- NNc1ccc(CO)cc1F ⇌ NNc1ccc(C=O)cc1F + [H][H] (hydrogen): 50.9
- NNc1ccc(CO)cc1F + ClCl (chlorine) ⇌ NNc1ccc(C(O)Cl)cc1F + Cl (hydrogen chloride): -139.7
- NNc1ccc(CO)cc1F + C (methane) ⇌ CO (methanol) + Cc1ccc(NN)c(F)c1: 19.9
- NNc1ccc(F)cc1 + ClCl (chlorine) ⇌ NNc1ccc(F)c(Cl)c1 + Cl (hydrogen chloride): -113.0
- NNc1ccc(F)cc1 + O[N+](=O)[O-] (nitric acid) ⇌ NNc1ccc(F)c([N+](=O)[O-])c1 + O (water): -100.4
- NNc1ccc(F)cc1 + ClCl (chlorine) ⇌ NNc1ccc(F)cc1Cl + Cl (hydrogen chloride): -122.6
- NNc1ccc(F)cc1 + O[N+](=O)[O-] (nitric acid) ⇌ NNc1ccc(F)cc1[N+](=O)[O-] + O (water): -127.5
- NNc1ccc(NS(=O)(=O)C23NCSCC2CCCCO3)cc1 + O[N+](=O)[O-] (nitric acid) ⇌ NNc1ccc(NS(=O)(=O)C23NCSCC2CCCCO3)c([N+](=O)[O-])c1 + O (water): -121.4
- NNc1ccc(NS(=O)(=O)C23NCSCC2CCCCO3)cc1 + ClCl (chlorine) ⇌ NNc1ccc(NS(=O)(=O)C23NCSCC2(Cl)CCCCO3)cc1 + Cl (hydrogen chloride): -84.2
- NNc1ccc(NS(=O)(=O)C23NCSCC2CCCCO3)cc1 + ClCl (chlorine) ⇌ NNc1ccc(NS(=O)(=O)C23NCSCC2CCCCO3)c(Cl)c1 + Cl (hydrogen chloride): -112.9
- NNc1ccc(NS(=O)(=O)C23NCSCC2CCCCO3)cc1 + ClCl (chlorine) ⇌ NNc1ccc(NS(=O)(=O)C23NCSCC2C(Cl)CCCO3)cc1 + Cl (hydrogen chloride): -118.0
- NNc1ccc(NS(=O)(=O)C23NCSCC2CCCCO3)cc1 + O[N+](=O)[O-] (nitric acid) ⇌ NNc1ccc(NS(=O)(=O)C23NCSCC2CCCCO3)cc1[N+](=O)[O-] + O (water): -146.3
- NNc1ccc(NS(=O)(=O)C23NCSCC2CCCCO3)cc1 + OO (hydrogen peroxide) ⇌ NNc1ccc(NS(=O)(=O)C23NCS(=O)CC2CCCCO3)cc1 + O (water): -228.4
- NNc1ccc(NS(=O)(=O)C23NCSCC2CCCCO3)cc1 + ClCl (chlorine) ⇌ NNc1ccc(NS(=O)(=O)C23NCSCC2CCCCO3)cc1Cl + Cl (hydrogen chloride): -127.4
- NNc1ccc(S)nc1 + ClCl (chlorine) ⇌ NNc1ccc(S)nc1Cl + Cl (hydrogen chloride): -133.9
- NNc1ccc(S)nc1 + O[N+](=O)[O-] (nitric acid) ⇌ NNc1cnc(S)c([N+](=O)[O-])c1 + O (water): -105.7
- NNc1ccc(S)nc1 + ClCl (chlorine) ⇌ NNc1cnc(S)c(Cl)c1 + Cl (hydrogen chloride): -119.8
- NNc1ccc(S)nc1 + O[N+](=O)[O-] (nitric acid) ⇌ NNc1ccc(S)nc1[N+](=O)[O-] + O (water): -129.2
- NNc1ccc[nH]1 + ClCl (chlorine) ⇌ NNc1cc(Cl)c[nH]1 + Cl (hydrogen chloride): -116.1
- NNc1ccc[nH]1 + ClCl (chlorine) ⇌ NNc1[nH]ccc1Cl + Cl (hydrogen chloride): -119.3
- NNc1ccc[nH]1 + O[N+](=O)[O-] (nitric acid) ⇌ NNc1[nH]ccc1[N+](=O)[O-] + O (water): -158.7
- NNc1ccc[nH]1 + O[N+](=O)[O-] (nitric acid) ⇌ NNc1cc([N+](=O)[O-])c[nH]1 + O (water): -135.5
- NNc1cccc(Cl)c1 + O[N+](=O)[O-] (nitric acid) ⇌ NNc1cc(Cl)cc([N+](=O)[O-])c1 + O (water): -123.4
- NNc1cccc(Cl)c1 + O[N+](=O)[O-] (nitric acid) ⇌ NNc1cccc(Cl)c1[N+](=O)[O-] + O (water): -100.1
- NNc1cccc(Cl)c1 + ClCl (chlorine) ⇌ NNc1ccc(Cl)c(Cl)c1 + Cl (hydrogen chloride): -112.4
- NNc1cccc(Cl)c1 + ClCl (chlorine) ⇌ NNc1cc(Cl)cc(Cl)c1 + Cl (hydrogen chloride): -120.8